# Bonds broken and formed (computed, gas phase, 298.15 K, bond dissociation enthalpies in kcal/mol, ±0.6 kcal/mol)

CC(C)CC(=O)ON=Cc1ccncc1 + CCl → C + CC(C)C(Cl)C(=O)ON=Cc1ccncc1
Broken: H-C in CC(C)CC(=O)ON=Cc1ccncc1 94.2, C-Cl in CCl 83.6
Formed: H-C in C 104.7, C-Cl in CC(C)C(Cl)C(=O)ON=Cc1ccncc1 75.0
ΔH = 177.8 - 179.7 = -1.9 kcal/mol

CC=NOC(=O)CO + O → O=C(CO)OO + CC=N
Broken: O-N in CC=NOC(=O)CO 54.7, O-H in O 118.6
Formed: O-O in O=C(CO)OO 46.9, N-H in CC=N 89.1
ΔH = 173.3 - 136.0 = 37.3 kcal/mol